Isomers, computed (isolated molecules, 298.15 K):

C12H15NO2S (±1.1 kJ/mol)

isomer: enthalpy above the lowest of these (kJ/mol)
C=C[C@@H](O/C=C\[S@@](C)=O)c1ccc(N)cc1: 11
C=C[C@@H](O/C=C\[S@](C)=O)c1ccc(N)cc1: 10
C=C[C@@H](O/C=C/[S@](C)=O)c1ccc(N)cc1: 1
C=C[C@@H](O/C=C/[S@@](C)=O)c1ccc(N)cc1: 0

C11H15BrClN5O (±1.2 kJ/mol)

CNCC(=O)c1cnc(NCN[C@@H]2[C@H](Cl)[C@@H]2Br)cn1: 12
CNCC(=O)c1cnc(NCN[C@@H]2[C@@H](Cl)[C@H]2Br)cn1: 3
CNCC(=O)c1cnc(NCN[C@@H]2[C@@H](Cl)[C@@H]2Br)cn1: 3
CNCC(=O)c1cnc(NCN[C@@H]2[C@H](Cl)[C@H]2Br)cn1: 0

C13H27N5O (±3 kJ/mol)

CCN1CCC[C@@H]2N[C@@H]3NCCC[C@@]3(NN)OC[C@H]21: 59
C[C@@H]1C[C@@H](NN)C[C@H]1[C@@H](N)C(=O)[C@@H]1NCCC[C@H]1N: 0

C12H20N2O4 (±1.2 kJ/mol)

O=C(O[C@@H]1CCCCN1)[C@]12CNCO[C@@H]1COC2: 21
O=C(O[C@@H]1CCCCN1)[C@@]12CNCO[C@H]1COC2: 9
O=C(O[C@@H]1CCCCN1)[C@]12CNCO[C@H]1COC2: 3
O=C(O[C@@H]1CCCCN1)[C@@]12CNCO[C@@H]1COC2: 0

C19H32N2 (±1.3 kJ/mol)

Cn1ccc(CCC[C@@H]2CC[C@@H]3NCCCCC[C@@H]3C2)c1: 7
Cn1ccc(CCC[C@@H]2CC[C@@H]3NCCCCC[C@H]3C2)c1: 4
Cn1ccc(CCC[C@@H]2CC[C@H]3NCCCCC[C@H]3C2)c1: 1
Cn1ccc(CCC[C@@H]2CC[C@H]3NCCCCC[C@@H]3C2)c1: 0

C5H10BrOP (±0.8 kJ/mol)

CP(C)CO/C=C/Br: 1
CP(C)CO/C=C\Br: 0